**Reaction energies, computed (gas phase, 298.15 K, ±0.6 kcal/mol)**

reaction	type	reaction enthalpy (kcal/mol)
CC(N)c1cnon1 + chlorine, ClCl -> NC(CCl)c1cnon1 + hydrogen chloride, Cl	chlorination of a saturated carbon	-27.9
CC(N)c1cnon1 + chlorine, ClCl -> CC(N)(Cl)c1cnon1 + hydrogen chloride, Cl	chlorination of a saturated carbon	-32.7
CC(O)C1(F)CC1S + chlorine, ClCl -> CC(O)(Cl)C1(F)CC1S + hydrogen chloride, Cl	chlorination of a saturated carbon	-30.6
CC(O)C1(F)CC1S + hydrogen, [H][H] -> CC(O)C(C)(F)CS	opening of the three-membered ring with hydrogen	-41.3
CC(O)C1CCNC1 -> CC=C1CCNC1 + water, O	loss of water	11.1
CC(O)C1CCNC1 + chlorine, ClCl -> CC(O)C1CCNC1Cl + hydrogen chloride, Cl	chlorination of a saturated carbon	-36.7
CC(O)c1nc(F)ns1 + chlorine, ClCl -> OC(CCl)c1nc(F)ns1 + hydrogen chloride, Cl	chlorination of a saturated carbon	-28.2
CC(O)c1nc(F)ns1 -> C=Cc1nc(F)ns1 + water, O	loss of water	10.4